# Conformers, computed (gas phase, atoms numbered as in the SMILES, hydrogens last, machine-learned potential, ±0.1 kcal/mol)

## COC(=O)[C@H]1CCCC[C@@H](C(C)C)[C@H](Br)N1

conformer: shape | ΔE (kcal/mol)
1: C1-O2-C3-O4 0°; O2-C3-C5-C6 63°; C9-C10-C11-C12 -152°; hydrogen bond N16-H···O4 2.09 Å | 0.00
2: C1-O2-C3-O4 0°; O2-C3-C5-C6 55°; C9-C10-C11-C12 -68°; hydrogen bond N16-H···O4 2.06 Å | 0.19
3: C1-O2-C3-O4 -1°; O2-C3-C5-C6 66°; C9-C10-C11-C12 -52°; hydrogen bond N16-H···O4 2.13 Å | 0.64
4: C1-O2-C3-O4 2°; O2-C3-C5-C6 -115°; C9-C10-C11-C12 -164° | 1.27

## COC(=O)[C@H]1CCCC[C@@H](C(C)C)[C@@H](Br)N1

1: C1-O2-C3-O4 0°; O2-C3-C5-C6 62°; C9-C10-C11-C12 -68°; hydrogen bond N16-H···O4 2.21 Å | 0.00
2: C1-O2-C3-O4 0°; O2-C3-C5-C6 58°; C9-C10-C11-C12 -62°; hydrogen bond N16-H···O4 2.10 Å | 0.00
3: C1-O2-C3-O4 2°; O2-C3-C5-C6 23°; C9-C10-C11-C12 175°; hydrogen bond N16-H···O4 2.20 Å | 0.31
4: C1-O2-C3-O4 0°; O2-C3-C5-C6 -160°; C9-C10-C11-C12 -146° | 0.54
5: C1-O2-C3-O4 0°; O2-C3-C5-C6 -131°; C9-C10-C11-C12 -67° | 1.50

## C=C/C=C(/C(=O)C(=C)C)C(F)(F)F

1: C1-C2-C3-C4 -180°; C3-C4-C5-O6 -130°; C4-C5-C7-C8 22°; C3-C4-C10-F11 -161° | 0.00
2: C1-C2-C3-C4 -179°; C3-C4-C5-O6 48°; C4-C5-C7-C8 23°; C3-C4-C10-F11 -167° | 0.03
3: C1-C2-C3-C4 180°; C3-C4-C5-O6 -41°; C4-C5-C7-C8 156°; C3-C4-C10-F11 169° | 2.16
4: C1-C2-C3-C4 179°; C3-C4-C5-O6 136°; C4-C5-C7-C8 141°; C3-C4-C10-F11 -83° | 2.52